## Enthalpies of isomers (calculated, isolated molecules, 298.15 K)

### C5H8N2O2 (±0.8 kJ/mol)

isomer	ΔH relative to the lowest isomer listed (kJ/mol)
CC(=O)[C@H]1C(=O)N[C@H]1N	5.1
CC(=O)[C@H]1C(=O)N[C@@H]1N	0.0

### C12H16SSi (±1 kJ/mol)

isomer	ΔH relative to the lowest isomer listed (kJ/mol)
C=C[C@H](S/C=C\[SiH3])c1ccc(C)cc1	6.2
C=C[C@H](S/C=C/[SiH3])c1ccc(C)cc1	0.0

### C11H12 (±0.9 kJ/mol)

isomer	ΔH relative to the lowest isomer listed (kJ/mol)
C=C/C=C/c1ccc(C)cc1	0.0
C=C/C=C\c1ccc(C)cc1	10.5

### C6H6N4O3S (±3 kJ/mol)

isomer	ΔH relative to the lowest isomer listed (kJ/mol)
O=S(=O)(Nc1cnco1)c1cnc[nH]1	0.0
O=C(c1nnc[nH]1)[C@H]1C[C@H]([N+](=O)[O-])S1	255.6
O=S(=O)(Nc1nc[nH]n1)c1ccoc1	33.5

### C4H7NOS (±0.7 kJ/mol)

isomer	ΔH relative to the lowest isomer listed (kJ/mol)
NC(=O)/C=C/CS	0.0
NC(=O)/C=C\CS	1.9

### C10H11BrF2O (±3 kJ/mol)

isomer	ΔH relative to the lowest isomer listed (kJ/mol)
COc1ccc([C@H](Br)CC(F)F)cc1	0.0
FC(F)[C@H](Br)CCOc1ccccc1	3.6

### C5H9N (±1.2 kJ/mol)

isomer	ΔH relative to the lowest isomer listed (kJ/mol)
N=CC1CCC1	7.6
C=C/C=C/CN	0.0
CCC1=C[C@H]1N	119.4
CN(C)C1=CC1	165.3
C=NCC1CC1	47.7
C/C=C/N1CC1	69.7
C#C[C@H](C)CN	56.0
CC#CCCN	45.3

### C8H8ClFN2O (±2 kJ/mol)

isomer	ΔH relative to the lowest isomer listed (kJ/mol)
O=C(NCCl)Nc1ccc(F)cc1	8.7
O=C(NCF)Nc1ccc(Cl)cc1	0.0